# Conformers, computed (gas phase, atoms numbered as in the SMILES, hydrogens last, ±0.1 kcal/mol)

## O=C(N[C@@H]1CNSC1)N[C@@H]1NCCc2ocnc21

{"conformer": "1", "shape": "O1-C2-N3-C4 -9°; C2-N3-C4-C5 -76°; O1-C2-N9-C10 -155°; C2-N9-C10-N11 -73°; hydrogen bond N3-H···N11 2.09 Å", "energy_above_the_lowest_kcal_per_mol": 0.00}
{"conformer": "2", "shape": "O1-C2-N3-C4 10°; C2-N3-C4-C5 -166°; O1-C2-N9-C10 15°; C2-N9-C10-N11 -72°", "energy_above_the_lowest_kcal_per_mol": 0.46}
{"conformer": "3", "shape": "O1-C2-N3-C4 -9°; C2-N3-C4-C5 -166°; O1-C2-N9-C10 -155°; C2-N9-C10-N11 -74°; hydrogen bond N3-H···N11 2.09 Å", "energy_above_the_lowest_kcal_per_mol": 0.64}
{"conformer": "4", "shape": "O1-C2-N3-C4 161°; C2-N3-C4-C5 -64°; O1-C2-N9-C10 9°; C2-N9-C10-N11 -72°", "energy_above_the_lowest_kcal_per_mol": 1.32}
{"conformer": "5", "shape": "O1-C2-N3-C4 -172°; C2-N3-C4-C5 -170°; O1-C2-N9-C10 13°; C2-N9-C10-N11 -73°", "energy_above_the_lowest_kcal_per_mol": 1.98}

## O=C(N[C@@H]1CNSC1)N[C@H]1NCCc2ocnc21

{"conformer": "1", "shape": "O1-C2-N3-C4 1°; C2-N3-C4-C5 55°; O1-C2-N9-C10 155°; C2-N9-C10-N11 77°; hydrogen bond N3-H···N11 2.13 Å; hydrogen bond N6-H···O1 2.20 Å", "energy_above_the_lowest_kcal_per_mol": 0.00}
{"conformer": "2", "shape": "O1-C2-N3-C4 8°; C2-N3-C4-C5 -166°; O1-C2-N9-C10 157°; C2-N9-C10-N11 77°; hydrogen bond N3-H···N11 2.13 Å", "energy_above_the_lowest_kcal_per_mol": 1.42}
{"conformer": "3", "shape": "O1-C2-N3-C4 9°; C2-N3-C4-C5 -164°; O1-C2-N9-C10 7°; C2-N9-C10-N11 66°", "energy_above_the_lowest_kcal_per_mol": 2.54}
{"conformer": "4", "shape": "O1-C2-N3-C4 -5°; C2-N3-C4-C5 -168°; O1-C2-N9-C10 -143°; C2-N9-C10-N11 153°; hydrogen bond N3-H···N17 1.94 Å", "energy_above_the_lowest_kcal_per_mol": 3.21}
{"conformer": "5", "shape": "O1-C2-N3-C4 -7°; C2-N3-C4-C5 -70°; O1-C2-N9-C10 -8°; C2-N9-C10-N11 93°", "energy_above_the_lowest_kcal_per_mol": 3.97}

## O=C[C@@H]1CCNC1

{"conformer": "1", "shape": "O1-C2-C3-C4 -114°", "energy_above_the_lowest_kcal_per_mol": 0.00}
{"conformer": "2", "shape": "O1-C2-C3-C4 -2°", "energy_above_the_lowest_kcal_per_mol": 0.53}
{"conformer": "3", "shape": "O1-C2-C3-C4 112°", "energy_above_the_lowest_kcal_per_mol": 0.75}

## Cc1c(Cl)cc2ncsc2c1NCc1cncc(O)n1

{"conformer": "1", "shape": "C10-C11-N12-C13 105°; C11-N12-C13-C14 -66°; N12-C13-C14-C15 101°; C17-C18-O19-H31 180°", "energy_above_the_lowest_kcal_per_mol": 0.00}
{"conformer": "2", "shape": "C10-C11-N12-C13 -105°; C11-N12-C13-C14 63°; N12-C13-C14-C15 -98°; C17-C18-O19-H31 -180°", "energy_above_the_lowest_kcal_per_mol": 0.01}
{"conformer": "3", "shape": "C10-C11-N12-C13 -103°; C11-N12-C13-C14 62°; N12-C13-C14-C15 96°; C17-C18-O19-H31 -178°", "energy_above_the_lowest_kcal_per_mol": 0.67}
{"conformer": "4", "shape": "C10-C11-N12-C13 75°; C11-N12-C13-C14 66°; N12-C13-C14-C15 99°; C17-C18-O19-H31 -179°", "energy_above_the_lowest_kcal_per_mol": 1.20}